Computed conformers of N#C[C@H](C[C@H]1CO1)c1cccs1 (isolated molecules, atoms numbered as in the SMILES, hydrogens last, machine-learned potential, ±0.1 kcal/mol)

conformer: shape | energy above the lowest (kcal/mol)
- 1: C2-C3-C4-C5 177°; C3-C4-C5-C6 -135°; C2-C3-C8-C9 -128° | 0.00
- 2: C2-C3-C4-C5 -64°; C3-C4-C5-C6 93°; C2-C3-C8-C9 5° | 0.27
- 3: C2-C3-C4-C5 174°; C3-C4-C5-C6 95°; C2-C3-C8-C9 -129° | 1.19
- 4: C2-C3-C4-C5 -62°; C3-C4-C5-C6 -152°; C2-C3-C8-C9 15° | 1.20
- 5: C2-C3-C4-C5 60°; C3-C4-C5-C6 91°; C2-C3-C8-C9 -120° | 1.65